## Tautomers (computed, isolated molecules, 298.15 K, ±0.5 kcal/mol)

tautomer A: tautomer B; ΔH (A to B) (kcal/mol); ΔG (A to B) (kcal/mol)
CC=C1NC(C(=O)O)=CO1: CCc1nc(C(=O)O)co1; -23.3; -22.7